**Heats of reaction (computed, isolated molecules, 298.15 K, from a machine-learned potential, ±0.6 kcal/mol)**

| reaction | ΔH (kcal/mol) |
| --- | --- |
| C=CCC(C)C#N + 1,3-butadiene, C=CC=C = CC(C#N)CC1CC=CCC1 | -40.0 |
| OCPCCl + chlorine, ClCl = OC(Cl)PCCl + hydrogen chloride, Cl | -31.7 |
| N#CC(O)CC(N)=O + chlorine, ClCl = N#CC(O)C(Cl)C(N)=O + hydrogen chloride, Cl | -27.0 |